**Bonds broken and formed, computed (gas phase, 298.15 K, bond dissociation enthalpies in kcal/mol, from a machine-learned potential, ±0.5 kcal/mol)**

CS(=O)(=O)C1CCCC(S)O1 + hydrogen chloride (Cl) → CS(=O)(=O)C1CCCC(Cl)O1 + hydrogen sulfide (S); broken C-S in CS(=O)(=O)C1CCCC(S)O1 72.8, Cl-H in hydrogen chloride (Cl) 103.0; formed C-Cl in CS(=O)(=O)C1CCCC(Cl)O1 85.2, S-H in hydrogen sulfide (S) 90.9; ΔH 175.8 - 176.1 = -0.3 kcal/mol

CS(=O)(=O)C1CCCCO1 + bromine (BrBr) → CS(=O)(=O)C1CCCC(Br)O1 + hydrogen bromide (Br); broken C-H in CS(=O)(=O)C1CCCCO1 96.9, Br-Br in bromine (BrBr) 46.0; formed C-Br in CS(=O)(=O)C1CCCC(Br)O1 71.0, H-Br in hydrogen bromide (Br) 87.2; ΔH 142.9 - 158.2 = -15.3 kcal/mol

CSC1CCCC(Br)O1 + hydrogen bromide (Br) → bromine (BrBr) + CSC1CCCCO1; broken Br-C in CSC1CCCC(Br)O1 71.0, Br-H in hydrogen bromide (Br) 87.2; formed Br-Br in bromine (BrBr) 46.0, C-H in CSC1CCCCO1 96.8; ΔH 158.2 - 142.8 = 15.4 kcal/mol

CSC1CCCC(C=O)O1 + water (O) → O=CC1CCCC(O)O1 + methanethiol (CS); broken C-S in CSC1CCCC(C=O)O1 72.1, O-H in water (O) 118.6; formed C-O in O=CC1CCCC(O)O1 100.0, S-H in methanethiol (CS) 86.1; ΔH 190.7 - 186.1 = 4.6 kcal/mol

CSC1CCCC(CO)O1 + bromine (BrBr) → OCBr + CSC1CCCC(Br)O1; broken C-C in CSC1CCCC(CO)O1 87.5, Br-Br in bromine (BrBr) 46.0; formed C-Br in OCBr 68.7, C-Br in CSC1CCCC(Br)O1 71.0; ΔH 133.5 - 139.7 = -6.2 kcal/mol